## Calculated electron affinities of radicals (isolated molecules, 298.15 K, ±0.6 kcal/mol)

radical: anion, electron affinity (kcal/mol)
CC(=O)N[CH]C(=O)NCS(C)(=O)=O: CC(=O)N[CH-]C(=O)NCS(C)(=O)=O, 49.5
CC(=O)NCC(=O)N[CH]S(C)(=O)=O: CC(=O)NCC(=O)N[CH-]S(C)(=O)=O, 52.4
[CH2]C(=O)NCC(=O)NCS(C)(=O)=O: [CH2-]C(=O)NCC(=O)NCS(C)(=O)=O, 56.9
[CH2]S(=O)(=O)CNC(=O)CNC(C)=O: [CH2-]S(=O)(=O)CNC(=O)CNC(C)=O, 60.8
CC(=O)[N]CC(=O)NCS(C)(=O)=O: CC(=O)[N-]CC(=O)NCS(C)(=O)=O, 86.2
CC(=O)NCC(=O)[N]CS(C)(=O)=O: CC(=O)NCC(=O)[N-]CS(C)(=O)=O, 91.6